## Electron affinities of radicals (calculated, gas phase, 298.15 K, machine-learned potential, ±0.02 eV)

radical: anion, electron affinity (eV)
- CC(C)c1cccc(C=CCC[NH])c1: CC(C)c1cccc(C=CCC[NH-])c1, 0.985
- C[C](O)C(=O)O: C[C-](O)C(=O)O, 1.145
- [C]#Cc1cc(C=C)no1: [C-]#Cc1cc(C=C)no1, 3.726
- CC(O)C([O])=O: CC(O)C(=O)[O-], 3.949